Electron affinities of radicals, calculated (gas phase, 298.15 K, machine-learned potential, ±0.6 kcal/mol):

radical	anion	electron affinity (kcal/mol)
CP(CF)C1CCC[N]1	CP(CF)C1CCC[N-]1	26.2
CP(CCCO)c1nccc(N[NH])n1	CP(CCCO)c1nccc(N[NH-])n1	34.5
CP(CCCC1CCCN1C#N)C(N[O])OC(=O)c1ncsn1	CP(CCCC1CCCN1C#N)C(N[O-])OC(=O)c1ncsn1	38.4
CP(CC=N[O])c1ncsn1	CP(CC=N[O-])c1ncsn1	41.8
CP(CCCO)c1nccc([N]N)n1	CP(CCCO)c1nccc([N-]N)n1	48.5
CP(CCC[O])n1cccn1	CP(CCC[O-])n1cccn1	55.9
CP(CCC[O])c1nccc(NN)n1	CP(CCC[O-])c1nccc(NN)n1	60.8
CP(CCO)C1=CC=C[N]1	CP(CCO)c1ccc[n-]1	62.4
CP(CCl)c1nc2cnc(Br)cc2n1C(Cc1nncs1)OC[O]	CP(CCl)c1nc2cnc(Br)cc2n1C(Cc1nncs1)OC[O-]	81.2
CP(CCl)N(C([O])=O)N(C(=O)O)c1nsc(C(F)(F)F)n1	CP(CCl)N(C(=O)[O-])N(C(=O)O)c1nsc(C(F)(F)F)n1	103.7
CP(CCl)N(C(=O)O)N(C([O])=O)c1nsc(C(F)(F)F)n1	CP(CCl)N(C(=O)O)N(C(=O)[O-])c1nsc(C(F)(F)F)n1	104.2